# Computed tautomers (isolated molecules, 298.15 K, ±0.5 kcal/mol)

tautomer A: tautomer B | ΔH (A to B) (kcal/mol) | ΔG (A to B) (kcal/mol) | B at equilibrium (%)
C#CCN(C)C(O)=CSC: C#CCN(C)C(=O)CSC | -17.5 | -18.1 | >99
C#CCCC(C)NC(=C)O: C#CCCC(C)NC(C)=O | -24.6 | -25.8 | >99
C#CCCC(C)N=C(C)O: C#CCCC(C)NC(C)=O | -11.7 | -13.4 | >99
N=C(O)CCC(Br)Cc1ccccc1: NC(=O)CCC(Br)Cc1ccccc1 | -11.9 | -12.5 | >99
NC(O)=CCC(Br)Cc1ccccc1: NC(=O)CCC(Br)Cc1ccccc1 | -23.6 | -24.1 | >99
COCC=C(O)SCC1CC1: COCCC(=O)SCC1CC1 | -16.9 | -17.2 | >99